Computed enthalpies of homolysis (gas phase, 298.15 K, from a machine-learned potential, ±2 kJ/mol)

**OCCC(CO)C1CC1**

bond	radicals formed	enthalpy of homolysis (kJ/mol)
C-O	[OH] (hydroxyl radical) + [CH2]CC(CO)C1CC1	400
C-C	[CH2]O + [CH2]C(CO)C1CC1	364
C-C	[CH2]CO + OC[CH]C1CC1	368
C-C	OCC[CH]C1CC1 + [CH2]O	356
C-O	[CH2]C(CCO)C1CC1 + [OH] (hydroxyl radical)	399
C-C	OC[CH]CCO + [CH]1CC1	405
O-H	[O]CCC(CO)C1CC1 + [H] (hydrogen atom)	443
C-H	O[CH]CC(CO)C1CC1 + [H] (hydrogen atom)	390
C-H	OC[CH]C(CO)C1CC1 + [H] (hydrogen atom)	414
C-H	OCC[C](CO)C1CC1 + [H] (hydrogen atom)	394
C-H	O[CH]C(CCO)C1CC1 + [H] (hydrogen atom)	395
O-H	[O]CC(CCO)C1CC1 + [H] (hydrogen atom)	437
C-H	OCCC(CO)[C]1CC1 + [H] (hydrogen atom)	440
C-H	OCCC(CO)C1[CH]C1 + [H] (hydrogen atom)	455

**C#Cc1cccc(C)c1**

bond	radicals formed	enthalpy of homolysis (kJ/mol)
C-C	[C]#C + Cc1c[c]ccc1	584
C-C	C#Cc1c[c]ccc1 + [CH3] (methyl radical)	433
C-H	[C]#Cc1cccc(C)c1 + [H] (hydrogen atom)	546
C-H	C#Cc1[c]ccc(C)c1 + [H] (hydrogen atom)	478
C-H	C#Cc1c[c]cc(C)c1 + [H] (hydrogen atom)	472
C-H	C#Cc1cc[c]c(C)c1 + [H] (hydrogen atom)	472
C-H	C#Cc1cccc([CH2])c1 + [H] (hydrogen atom)	376
C-H	C#Cc1[c]c(C)ccc1 + [H] (hydrogen atom)	476

**O=Cc1cccc(F)c1**

bond	radicals formed	enthalpy of homolysis (kJ/mol)
C-C	[CH]=O (formyl radical) + Fc1c[c]ccc1	413
C-F	O=Cc1c[c]ccc1 + [F] (fluorine atom)	528
C-H	O=[C]c1cccc(F)c1 + [H] (hydrogen atom)	382
C-H	O=Cc1[c]ccc(F)c1 + [H] (hydrogen atom)	479
C-H	O=Cc1c[c]cc(F)c1 + [H] (hydrogen atom)	474
C-H	O=Cc1cc[c]c(F)c1 + [H] (hydrogen atom)	483
C-H	O=Cc1[c]c(F)ccc1 + [H] (hydrogen atom)	486

**Sc1ncc(Br)cn1**

bond	radicals formed	enthalpy of homolysis (kJ/mol)
C-S	[SH] (sulfanyl radical) + Brc1cn[c]nc1	367
C-Br	Sc1nc[c]cn1 + [Br] (bromine atom)	345
S-H	[S]c1ncc(Br)cn1 + [H] (hydrogen atom)	375
C-H	Sc1n[c]c(Br)cn1 + [H] (hydrogen atom)	452